Enthalpies of homolysis, calculated (gas phase, 298.15 K, from a machine-learned potential, ±0.5 kcal/mol):

**CC(=O)OCCc1cccc(C(=O)O)c1**

bond: radicals formed, enthalpy of homolysis (kcal/mol)
C-C: [CH2]OC(C)=O + [CH2]c1cccc(C(=O)O)c1, 78.6
C-O: CC([O])=O + [CH2]Cc1cccc(C(=O)O)c1, 90.3
C-H: CC(=O)OC[CH]c1cccc(C(=O)O)c1 + [H], 90.5
C-C: [CH3] + O=[C]OCCc1cccc(C(=O)O)c1, 94.6
C-H: [CH2]C(=O)OCCc1cccc(C(=O)O)c1 + [H], 98.9
C-H: CC(=O)O[CH]Cc1cccc(C(=O)O)c1 + [H], 99.0
C-O: C[C]=O + [O]CCc1cccc(C(=O)O)c1, 100.6
C-C: [CH2]COC(C)=O + O=C(O)c1c[c]ccc1, 105.0
C-C: CC(=O)OCCc1c[c]ccc1 + O=[C]O, 107.3
O-H: CC(=O)OCCc1cccc(C([O])=O)c1 + [H], 109.6
C-O: CC(=O)OCCc1cccc([C]=O)c1 + [OH], 110.0
C-H: CC(=O)OCCc1[c]ccc(C(=O)O)c1 + [H], 112.8
C-H: CC(=O)OCCc1c[c]cc(C(=O)O)c1 + [H], 113.0
C-H: CC(=O)OCCc1[c]c(C(=O)O)ccc1 + [H], 114.2
C-H: CC(=O)OCCc1cc[c]c(C(=O)O)c1 + [H], 114.4

**Fc1ccc(BCc2ccc(Cl)cc2)cc1**

C-H: Fc1ccc(B[CH]c2ccc(Cl)cc2)cc1 + [H], 80.7
C-B: [BH]c1ccc(F)cc1 + [CH2]c1ccc(Cl)cc1, 91.4
C-C: [CH2]Bc1ccc(F)cc1 + Clc1cc[c]cc1, 95.7
C-Cl: Fc1ccc(BCc2cc[c]cc2)cc1 + [Cl], 97.2
B-H: Fc1ccc([B]Cc2ccc(Cl)cc2)cc1 + [H], 105.4
C-H: Fc1c[c]c(BCc2ccc(Cl)cc2)cc1 + [H], 111.5
C-H: Fc1ccc(BCc2[c]cc(Cl)cc2)cc1 + [H], 113.0
C-H: Fc1ccc(BCc2c[c]c(Cl)cc2)cc1 + [H], 114.3
C-H: Fc1[c]cc(BCc2ccc(Cl)cc2)cc1 + [H], 115.0
C-B: Fc1cc[c]cc1 + [BH]Cc1ccc(Cl)cc1, 121.0
C-F: [F] + Clc1ccc(CBc2cc[c]cc2)cc1, 126.9

**NC(=O)C(N)C(=O)OCC(F)(F)F**

C-C: N[C]=O + N[CH]C(=O)OCC(F)(F)F, 67.3
C-H: N[C](C(N)=O)C(=O)OCC(F)(F)F + [H], 70.9
C-C: N[CH]C(N)=O + O=[C]OCC(F)(F)F, 76.6
C-N: NC(=O)[CH]C(=O)OCC(F)(F)F + [NH2], 79.5
C-O: NC(=O)C(N)C([O])=O + [CH2]C(F)(F)F, 88.9
C-C: [CH2]OC(=O)C(N)C(N)=O + F[C](F)F, 96.8
C-H: NC(=O)C(N)C(=O)O[CH]C(F)(F)F + [H], 100.7
C-O: NC(=O)C(N)[C]=O + [O]CC(F)(F)F, 100.8
N-H: [NH]C(C(N)=O)C(=O)OCC(F)(F)F + [H], 102.2
C-N: [NH2] + NC([C]=O)C(=O)OCC(F)(F)F, 103.4
N-H: [NH]C(=O)C(N)C(=O)OCC(F)(F)F + [H], 116.2
C-F: NC(=O)C(N)C(=O)OC[C](F)F + [F], 127.3

**CN(C)COC(=O)c1cccc(O)c1**

C-N: [CH3] + C[N]COC(=O)c1cccc(O)c1, 81.8
C-N: C[N]C + [CH2]OC(=O)c1cccc(O)c1, 83.5
C-O: [CH2]N(C)C + [O]C(=O)c1cccc(O)c1, 85.7
O-H: CN(C)COC(=O)c1cccc([O])c1 + [H], 88.5
C-H: [CH2]N(C)COC(=O)c1cccc(O)c1 + [H], 93.6
C-H: CN(C)[CH]OC(=O)c1cccc(O)c1 + [H], 96.2
C-O: CN(C)C[O] + O=[C]c1cccc(O)c1, 100.3
C-C: CN(C)CO[C]=O + Oc1c[c]ccc1, 105.8
C-O: CN(C)COC(=O)c1c[c]ccc1 + [OH], 111.6
C-H: CN(C)COC(=O)c1c[c]cc(O)c1 + [H], 112.9
C-H: CN(C)COC(=O)c1cc[c]c(O)c1 + [H], 113.9
C-H: CN(C)COC(=O)c1[c]c(O)ccc1 + [H], 114.4
C-H: CN(C)COC(=O)c1[c]ccc(O)c1 + [H], 114.6

**CC(C)(C)C1CCCO1**

C-C: C[C](C)C + [CH]1CCCO1, 82.7
C-C: [CH3] + C[C](C)C1CCCO1, 87.7
C-H: CC(C)(C)[C]1CCCO1 + [H], 92.8
C-H: CC(C)(C)C1CC[CH]O1 + [H], 93.3
C-H: CC(C)(C)C1[CH]CCO1 + [H], 97.5
C-H: CC(C)(C)C1C[CH]CO1 + [H], 98.0
C-H: [CH2]C(C)(C)C1CCCO1 + [H], 102.0

**CCc1cccnn1**

C-C: [CH3] + [CH2]c1cccnn1, 79.7
C-H: C[CH]c1cccnn1 + [H], 88.4
C-C: [CH2]C + [c]1cccnn1, 100.5
C-H: [CH2]Cc1cccnn1 + [H], 101.8
C-H: CCc1cc[c]nn1 + [H], 108.8
C-H: CCc1[c]ccnn1 + [H], 110.6
C-H: CCc1c[c]cnn1 + [H], 111.0

**COc1cccc(C=O)n1**

C-O: [CH3] + [O]c1cccc(C=O)n1, 74.8
C-H: COc1cccc([C]=O)n1 + [H], 93.0
C-C: COc1ccc[c]n1 + [CH]=O, 94.6
C-H: [CH2]Oc1cccc(C=O)n1 + [H], 98.7
C-O: C[O] + O=Cc1ccc[c]n1, 105.2
C-H: COc1c[c]cc(C=O)n1 + [H], 112.6
C-H: COc1[c]ccc(C=O)n1 + [H], 115.0
C-H: COc1cc[c]c(C=O)n1 + [H], 116.4

**CC(=O)C1CCC(N)CC1**

C-C: C[C]=O + NC1CC[CH]CC1, 82.5
C-C: [CH3] + NC1CCC([C]=O)CC1, 83.9
C-N: CC(=O)C1CC[CH]CC1 + [NH2], 87.0
C-H: CC(=O)[C]1CCC(N)CC1 + [H], 89.1
C-H: CC(=O)C1CC[C](N)CC1 + [H], 91.2
C-H: [CH2]C(=O)C1CCC(N)CC1 + [H], 96.0
C-H: CC(=O)C1[CH]CC(N)CC1 + [H], 99.2
C-H: CC(=O)C1C[CH]C(N)CC1 + [H], 99.7
N-H: CC(=O)C1CCC([NH])CC1 + [H], 100.6